**Computed proton affinities (gas phase, 298.15 K, from a machine-learned potential, ±1.9 kJ/mol)**

[SiH3]OCBr

| ion formed | atom | proton affinity (kJ/mol) |
| --- | --- | --- |
| [SiH3][OH+]CBr | O | 756.1 |

[SiH3]OCC1CC1

| ion formed | atom | proton affinity (kJ/mol) |
| --- | --- | --- |
| [SiH3][OH+]CC1CC1 | O | 817.1 |

[SiH3]OCC1CCC1

| ion formed | atom | proton affinity (kJ/mol) |
| --- | --- | --- |
| [SiH3][OH+]CC1CCC1 | O | 810.8 |

C#CCCP(=O)(O)O

| ion formed | atom | proton affinity (kJ/mol) |
| --- | --- | --- |
| C#CCCP(O)(O)=[OH+] | O | 880.6 |
| C#CCCP(=O)(O)[OH2+] | O | 751.9 |

C=C(C)CP(=O)(O)O

| ion formed | atom | proton affinity (kJ/mol) |
| --- | --- | --- |
| C=C(C)CP(O)(O)=[OH+] | O | 870.8 |
| C=C(C)CP(=O)(O)[OH2+] | O | 743.0 |

C=CCP(=O)(O)O

| ion formed | atom | proton affinity (kJ/mol) |
| --- | --- | --- |
| C=CCP(O)(O)=[OH+] | O | 867.0 |
| C=CCP(=O)(O)[OH2+] | O | 732.7 |

CC#CCP(=O)(O)O

| ion formed | atom | proton affinity (kJ/mol) |
| --- | --- | --- |
| CC#CCP(O)(O)=[OH+] | O | 868.2 |
| CC#CCP(=O)(O)[OH2+] | O | 734.8 |

CC(=O)CCP(=O)(O)O

| ion formed | atom | proton affinity (kJ/mol) |
| --- | --- | --- |
| CC(=O)CCP(O)(O)=[OH+] | O | 902.4 |